Distorted molecules, calculated positions (Å) and forces (eV/Å, ±0.009). Atoms in the order of the SMILES, hydrogens last

**CC(=O)N[C@H]1CCC=C[C@@H]1Cl**

Energy above the relaxed shape: 5.410 eV

{"atoms": ["C", "C", "O", "N", "C", "C", "C", "C", "C", "C", "Cl", "H", "H", "H", "H", "H", "H", "H", "H", "H", "H", "H", "H"],
 "positions": [[-0.097, -1.807, 3.251], [-0.605, -1.055, 2.083], [-1.663, -0.646, 1.857], [0.453, -0.808, 1.068], [0.044, -0.142, -0.246], [-0.379, 1.359, 0.043], [-0.976, 1.864, -1.341], [-0.201, 1.392, -2.501], [0.827, 0.358, -2.437], [1.047, -0.437, -1.275], [1.211, -2.064, -1.544], [1.105, -1.934, 3.168], [-0.446, -1.374, 4.105], [-0.433, -2.813, 3.065], [1.107, -1.199, 1.009], [-0.956, -0.603, -0.571], [-1.131, 1.491, 0.74], [0.563, 1.944, 0.153], [-1.008, 3.061, -1.385], [-1.948, 1.517, -1.404], [-0.452, 1.942, -3.555], [1.224, 0.123, -3.287], [1.932, -0.003, -0.768]],
 "forces": [[3.746, -1.641, -2.777], [6.642, -0.275, -2.857], [-4.497, 1.3, 0.05], [-23.923, 13.894, 1.421], [-4.305, -0.774, 3.641], [2.902, -0.249, -4.763], [2.054, 2.758, 1.342], [2.787, -1.848, -2.465], [-6.63, 5.609, 1.646], [1.459, 3.681, 2.66], [0.45, -3.075, -0.701], [-2.863, 0.727, 0.58], [-0.679, 0.741, 2.512], [-0.488, -0.493, 0.559], [21.817, -13.477, -1.204], [1.262, 0.221, 0.427], [-0.832, -0.118, 1.828], [-0.76, -0.234, 0.695], [-0.05, -2.521, 0.262], [-2.213, -0.506, -0.253], [0.963, -1.592, 2.61], [2.583, -1.396, -4.749], [0.576, -0.733, -0.467]]}

**COC(=O)CN(C)C(=O)Cc1ccc(Cl)cc1**

Energy above the relaxed shape: 0.549 eV

{"atoms": ["C", "O", "C", "O", "C", "N", "C", "C", "O", "C", "C", "C", "C", "C", "Cl", "C", "C", "H", "H", "H", "H", "H", "H", "H", "H", "H", "H", "H", "H", "H", "H"],
 "positions": [[-1.903, -2.617, -0.15], [-1.949, -1.348, 0.519], [-0.763, -0.917, 0.965], [0.266, -1.528, 0.869], [-0.917, 0.448, 1.619], [0.33, 1.012, 2.055], [0.923, 0.435, 3.251], [1.138, 1.76, 1.245], [2.286, 2.029, 1.556], [0.561, 2.265, -0.07], [0.616, 1.2, -1.043], [1.624, 0.394, -1.377], [1.575, -0.638, -2.302], [0.386, -0.887, -2.977], [0.307, -2.192, -4.114], [-0.743, -0.119, -2.743], [-0.679, 0.908, -1.808], [-1.508, -3.378, 0.515], [-1.274, -2.547, -1.034], [-2.928, -2.838, -0.424], [-1.58, 0.329, 2.478], [-1.429, 1.101, 0.919], [1.675, 1.117, 3.632], [0.14, 0.296, 3.995], [1.39, -0.525, 3.033], [1.237, 3.055, -0.39], [-0.425, 2.706, 0.07], [2.541, 0.581, -0.832], [2.442, -1.253, -2.494], [-1.658, -0.325, -3.281], [-1.563, 1.503, -1.617]],
 "forces": [[-0.019, 0.039, 0.004], [0.016, -0.006, 0.016], [-0.052, 0.012, -0.026], [0.029, -0.019, 0.007], [0.008, -0.036, 0.014], [-0.029, -0.008, -0.035], [-0.002, -0.013, 0.019], [0.08, 0.283, 0.326], [0.022, -0.055, -0.011], [0.925, 1.126, 1.346], [-6.288, -1.173, -3.59], [2.513, -0.276, 0.742], [-0.601, -0.413, -0.606], [0.851, -0.21, 0.154], [-0.023, 0.009, 0.0], [-0.239, 0.751, 0.576], [2.451, 0.153, 1.103], [0.008, -0.018, 0.01], [0.016, -0.003, -0.01], [-0.004, -0.003, -0.003], [0.005, 0.009, -0.007], [-0.005, 0.007, -0.013], [0.006, 0.004, -0.001], [0.01, 0.005, -0.015], [-0.002, -0.004, 0.0], [-0.012, 0.195, 0.208], [-0.023, -0.217, -0.21], [0.333, -0.282, -0.116], [-0.028, 0.058, 0.037], [-0.014, 0.021, 0.014], [0.071, 0.061, 0.065]]}

**CC(=O)/C=C/C=C\O**

Energy above the relaxed shape: 0.391 eV

{"atoms": ["C", "C", "O", "C", "C", "C", "C", "O", "H", "H", "H", "H", "H", "H", "H", "H"],
 "positions": [[-2.462, 1.764, -0.727], [-1.163, 1.076, -0.962], [-0.664, 0.995, -2.075], [-0.573, 0.317, 0.198], [0.589, -0.386, 0.048], [1.181, -1.075, 1.161], [2.387, -1.81, 0.982], [3.09, -1.978, -0.105], [-3.213, 1.084, -0.357], [-2.819, 2.254, -1.606], [-2.296, 2.543, 0.016], [-1.141, 0.395, 1.182], [0.999, -0.354, -0.916], [0.75, -1.064, 2.133], [2.805, -2.288, 1.842], [2.694, -1.467, -0.829]],
 "forces": [[0.33, 0.748, 0.534], [0.323, -1.578, -0.204], [0.062, 0.354, 0.254], [-0.501, 0.597, 0.463], [-2.053, 0.733, 2.26], [3.41, -1.762, -1.972], [-3.652, 1.827, 2.217], [0.517, 0.228, -1.681], [-0.15, -0.278, 0.219], [-0.127, 0.104, -0.702], [-0.161, -0.045, 0.255], [1.011, -0.263, -1.31], [0.714, -0.104, -1.226], [-0.251, 0.059, 0.447], [0.316, -0.338, 0.244], [0.21, -0.283, 0.201]]}